Computed conformers of O=C1OC[C@@H](CCl)[C@@H]1[SiH3] (isolated molecules, atoms numbered as in the SMILES, hydrogens last, from a machine-learned potential, ±0.4 kJ/mol)

conformer: shape | energy above the lowest (kJ/mol)
1: C4-C5-C6-Cl7 -68° | 0.0
2: C4-C5-C6-Cl7 178° | 1.4
3: C4-C5-C6-Cl7 59° | 5.5
4: C4-C5-C6-Cl7 -175° | 8.4